Bond dissociation enthalpies, computed (isolated molecules, 298.15 K, ±2 kJ/mol)

NCC1COC(F)C1:

| bond | radicals formed | bond dissociation enthalpy (kJ/mol) |
| --- | --- | --- |
| C-C | [CH2]N + FC1C[CH]CO1 | 339 |
| C-N | amino radical, [NH2] + [CH2]C1COC(F)C1 | 359 |
| C-H | N[CH]C1COC(F)C1 + hydrogen atom, [H] | 385 |
| C-H | NCC1[CH]OC(F)C1 + hydrogen atom, [H] | 401 |
| C-H | NC[C]1COC(F)C1 + hydrogen atom, [H] | 407 |
| N-H | [NH]CC1COC(F)C1 + hydrogen atom, [H] | 417 |
| C-H | NCC1[CH]C(F)OC1 + hydrogen atom, [H] | 418 |
| C-H | NCC1CO[C](F)C1 + hydrogen atom, [H] | 420 |
| C-F | NCC1C[CH]OC1 + fluorine atom, [F] | 493 |

N#CCc1cccc(N[N+](=O)[O-])c1:

| bond | radicals formed | bond dissociation enthalpy (kJ/mol) |
| --- | --- | --- |
| N-N | N#CCc1cccc([NH])c1 + O=[N+][O-] | 146 |
| C-H | N#C[CH]c1cccc(N[N+](=O)[O-])c1 + hydrogen atom, [H] | 346 |
| N-H | N#CCc1cccc([N][N+](=O)[O-])c1 + hydrogen atom, [H] | 371 |
| C-C | [CH2]C#N + O=[N+]([O-])Nc1c[c]ccc1 | 400 |
| C-N | N#CCc1c[c]ccc1 + [NH][N+](=O)[O-] | 428 |
| C-C | [C]#N + [CH2]c1cccc(N[N+](=O)[O-])c1 | 450 |
| C-H | N#CCc1c[c]cc(N[N+](=O)[O-])c1 + hydrogen atom, [H] | 475 |
| C-H | N#CCc1[c]ccc(N[N+](=O)[O-])c1 + hydrogen atom, [H] | 475 |
| C-H | N#CCc1[c]c(N[N+](=O)[O-])ccc1 + hydrogen atom, [H] | 476 |
| C-H | N#CCc1cc[c]c(N[N+](=O)[O-])c1 + hydrogen atom, [H] | 477 |